Bond lengths and angles, calculated (isolated molecules, atoms numbered as in the SMILES, hydrogens last)

**O/N=C\c1c(/C(=C/NO)C(F)(F)F)ncc2cnnnc12**

bond,length (Å)
O1-N2,1.392
N2=C3,1.280
C3-C4,1.477
C4:C5,1.390
C5-C6,1.469
C6=C7,1.346
C7-N8,1.375
N8-O9,1.415
C6-C10,1.497
C10-F11,1.331
C10-F12,1.351
C10-F13,1.338
C5:N14,1.367
N14:C15,1.307
C15:C16,1.413
C16:C17,1.406
C17:N18,1.311
N18:N19,1.370
N19:N20,1.286
N20:C21,1.372
C21:C4,1.416
C21:C16,1.392

angle,value (degrees)
O1-N2-C3,112.2
N2-C3-C4,127.2
C3-C4-C5,125.3
C3-C4-C21,118.0
C5-C4-C21,116.7
C4-C5-C6,122.4
C4-C5-N14,123.0
C6-C5-N14,114.6
C5-C6-C7,119.5
C5-C6-C10,117.4
C7-C6-C10,123.0
C6-C7-N8,128.4
C7-N8-O9,111.5
C6-C10-F11,112.3

**N#CCCO[SiH2]F**

bond,length (Å)
N1#C2,1.156
C2-C3,1.462
C3-C4,1.522
C4-O5,1.412
O5-Si6,1.624
Si6-F7,1.586

angle,value (degrees)
N1-C2-C3,178.0
C2-C3-C4,111.0
C3-C4-O5,109.1
C4-O5-Si6,124.8
O5-Si6-F7,110.1

**CN([C@H]1CCc2cccnc2C1)[C@@H]1CNCS1**

bond,length (Å)
C1-N2,1.457
N2-C3,1.474
C3-C4,1.526
C4-C5,1.523
C5-C6,1.503
C6:C7,1.392
C7:C8,1.385
C8:C9,1.390
C9:N10,1.331
N10:C11,1.341
C11-C12,1.506
N2-C13,1.447
C13-C14,1.544
C14-N15,1.455
N15-C16,1.439
C16-S17,1.848
C12-C3,1.529
S17-C13,1.859
C11:C6,1.395

angle,value (degrees)
C1-N2-C3,111.2
C1-N2-C13,113.1
C3-N2-C13,113.1
N2-C3-C4,112.7
N2-C3-C12,109.8
C4-C3-C12,108.7
C3-C4-C5,110.2
C4-C5-C6,112.6
C5-C6-C7,121.6
C5-C6-C11,120.5
C7-C6-C11,117.9
C6-C7-C8,119.6
C7-C8-C9,118.0
C8-C9-N10,123.4